Tautomeric equilibria (calculated, gas phase, 298.15 K, machine-learned potential, ±3 kJ/mol)

tautomer A,tautomer B,ΔH (A to B) (kJ/mol),ΔG (A to B) (kJ/mol),B at equilibrium (%)
CC(=O)c1nnc(NO)cc1N(C)C=NOC(N)=O,C=C(O)c1nnc(NO)cc1N(C)C=NOC(=N)O,106,106,<1
CC(=O)c1nnc(NO)cc1N(C)C=NOC(N)=O,CC(=O)C1=C(N(C)C=NOC(=N)O)C=C(N=O)NN1,222,218,<1
CC(=O)c1nnc(NO)cc1N(C)C=NOC(N)=O,CC(O)=C1NN=C(N=O)C=C1N(C)C=NOC(N)=O,136,131,<1
CC(=O)c1nnc(NO)cc1N(C)C=NOC(N)=O,C=C(O)c1n[nH]c(=NO)cc1N(C)C=NOC(=N)O,113,112,<1
COC(=O)n1nnc([Si](C)(CNO)CC(=O)OCO)n1,COC(=O)n1nnc([Si](C)(C=C(O)OCO)CNO)n1,109,104,<1
CC(C)C(=S)CS(C)(=O)=O,CC(C)=C(S)CS(C)(=O)=O,-5,-7,95
CC(C)C(=S)CS(C)(=O)=O,CC(C)C(S)=CS(C)(=O)=O,6,7,6
O=C1C(B(O)O)CCC1C1CO1,OB(O)C1CCC(C2CO2)=C1O,38,38,<1
O=C1C(B(O)O)CCC1C1CO1,OB(O)C1=C(O)C(C2CO2)CC1,26,25,<1
CC(C)c1cc(CO)n[nH]1,CC(C)c1cc(CO)[nH]n1,1,1,42